**Computed tautomers (isolated molecules, 298.15 K, ±0.9 kcal/mol)**

tautomer A,tautomer B,ΔH (A to B) (kcal/mol),ΔG (A to B) (kcal/mol),B at equilibrium (%)
OCCc1nc(N=C(O)c2ccc3ccccc3c2)c[nH]1,O=C(Nc1c[nH]c(CCO)n1)c1ccc2ccccc2c1,-4.7,-5.0,>99
OCCc1ncc(N=C(O)c2ccc3ccccc3c2)[nH]1,O=C(Nc1c[nH]c(CCO)n1)c1ccc2ccccc2c1,-11.6,-12.0,>99
O=C(Nc1cnc(CCO)[nH]1)c1ccc2ccccc2c1,O=C(Nc1c[nH]c(CCO)n1)c1ccc2ccccc2c1,-2.0,-2.2,98
OCC=C1NC=C(N=C(O)c2ccc3ccccc3c2)N1,O=C(Nc1c[nH]c(CCO)n1)c1ccc2ccccc2c1,-38.5,-38.5,>99